Computed geometry (isolated molecules, Å, at the energy minimum)

40
C14H18N4O4
C 2.40 -1.17 1.20
C -1.06 -1.25 2.02
C 4.46 -0.94 0.65
H -3.11 -0.74 3.74
O 3.67 -1.27 1.70
N -1.14 -0.51 -0.72
H 5.52 -0.94 0.83
H -1.04 -2.19 2.59
H -2.95 -1.38 -1.26
C -2.18 -0.31 4.12
H -1.84 -2.45 -0.39
H 0.47 3.27 -2.49
C -1.31 0.60 -1.66
C -1.90 -1.67 -1.14
C -0.29 2.51 -2.64
N 3.86 -0.66 -0.46
H 3.26 0.08 -2.14
H -2.38 0.63 4.63
C -0.54 2.39 -0.26
H -1.54 -2.06 -2.10
H -0.04 1.93 -3.53
C -1.20 -0.09 3.00
H -1.75 -1.03 4.82
H -1.96 -1.25 1.41
C 1.35 -0.66 -0.89
O 2.58 0.03 -2.84
N -0.32 1.64 -1.48
C 1.44 -0.49 -2.37
C 0.18 -1.15 1.19
C 2.51 -0.80 -0.13
H -2.33 0.98 -1.50
H -1.25 3.02 -2.81
H -1.51 2.90 -0.27
N 1.31 -1.38 1.88
O -0.58 0.94 2.87
H 0.24 3.14 -0.16
C 0.14 -0.79 -0.18
H -1.24 0.25 -2.69
O 0.58 -0.86 -3.13
H -0.50 1.74 0.61

Structure: CC(=O)Cc1nc2ocnc2c(C(=O)O)c1N(C)CN(C)C

52
C19H28N4O
C -0.47 3.01 1.22
C -1.14 5.19 0.14
C 0.82 -1.74 0.70
H 1.54 1.36 0.47
H -0.21 1.13 2.23
H -2.49 5.63 -1.50
H 0.86 -4.29 -2.76
C 0.58 0.88 0.27
H 0.26 2.66 -2.50
N 2.07 -5.12 -0.02
N 0.07 2.51 -1.52
H 0.07 5.38 -1.65
H 0.31 6.66 -0.47
H -1.05 5.51 1.19
N 0.34 -3.83 1.74
H -1.45 1.08 0.99
H 0.17 -5.61 3.83
C -1.37 3.66 0.18
C 2.66 -3.03 -1.11
H -2.17 7.00 -0.44
H -1.99 2.18 -1.26
C -2.33 5.92 -0.46
C 1.02 -3.16 0.81
H -0.63 0.51 -1.47
H 0.23 -2.84 -3.60
C -0.25 -5.89 2.85
H -1.78 -4.58 2.76
C 1.81 -2.44 -2.22
C 1.38 -5.79 0.91
H 3.37 -3.72 -1.58
C 0.14 5.59 -0.58
C -1.27 3.00 -1.20
H 1.08 0.72 -1.81
O 2.12 -1.39 -2.75
H -0.10 -6.96 2.72
C 0.26 1.10 -1.22
H 0.56 3.37 1.08
C 0.73 -0.55 0.51
H -0.79 3.37 2.20
C 0.52 -5.15 1.80
H 3.22 -2.21 -0.66
H 1.51 -6.86 0.94
H -3.25 5.71 0.09
H -2.41 3.52 0.51
H -0.17 -3.16 -1.90
N -1.67 -5.58 2.72
H 1.01 5.06 -0.21
H -1.57 3.72 -1.97
C -0.45 1.48 1.23
C 0.61 -3.23 -2.66
H -2.18 -5.97 3.50
C 1.90 -3.80 -0.07

Structure: CC(=O)Cc1ncc(CN)nc1C#C[C@@H]1CC[C@@H](C(C)C)CNC1

29
C9H13N3O3S
H -2.01 -2.94 3.02
C -0.60 1.96 -3.63
O 1.09 -2.95 3.75
H -0.88 1.04 -4.15
O -0.48 0.75 -1.08
N 1.40 -0.34 -1.72
C -1.00 -2.82 2.61
H 2.05 2.94 -1.60
H 2.97 -1.09 -2.36
C -0.76 -0.11 -0.08
C -0.50 -1.46 4.73
O 2.48 -0.30 -2.60
C -1.06 -1.73 1.60
C 1.10 3.05 -2.11
S 0.15 -1.51 0.38
H -0.68 -3.76 2.16
N -1.82 0.12 0.62
H -0.48 2.75 -4.37
H 0.32 -1.14 5.37
H -0.96 -0.61 4.23
H 0.34 3.32 -1.38
H 1.19 3.88 -2.82
C 0.61 0.64 -1.89
C -0.02 -2.46 3.72
H -1.41 2.24 -2.96
C 0.71 1.78 -2.86
H 1.50 1.51 -3.56
H -1.27 -1.93 5.35
N -1.99 -0.82 1.60

Structure: CC(=O)Cc1nnc(O/C(=N/O)C(C)C)s1

29
C9H13N3O3S
H -2.06 -2.66 3.16
H 4.63 2.52 -1.38
C -1.61 -1.98 2.44
H -3.42 -2.36 0.37
H 3.41 3.54 -2.18
C 3.24 0.06 -2.01
H -4.27 -2.47 1.91
C -3.81 -1.78 1.21
H -3.09 -0.43 2.72
O 3.05 1.62 -3.80
O -1.54 1.94 0.13
C -2.68 -1.02 1.90
O -1.51 -0.58 -0.19
N 0.67 -0.22 0.57
N -2.14 1.21 1.16
C 3.59 2.59 -1.69
N 1.94 -0.06 0.06
C -0.20 -0.37 -0.38
C 1.98 -0.12 -1.23
H -4.57 -1.10 0.84
S 0.43 -0.35 -1.98
H 3.31 -0.67 -2.82
H -1.19 -2.57 1.63
H 2.98 2.51 -0.78
H -0.80 -1.44 2.92
H 4.07 -0.07 -1.31
C 3.28 1.46 -2.63
H -1.64 2.85 0.43
C -2.07 -0.04 0.96

Structure: CC(=O)Cc1nnc(O/C(=N\O)C(C)C)s1

19
C5H7N5O2
N -0.69 1.06 2.18
O -1.96 -0.03 -2.03
O 1.84 -2.40 -1.31
N -0.44 0.17 1.21
N 0.40 1.19 2.86
C -1.33 0.44 -1.12
H -0.57 2.08 -2.24
H -1.50 -1.28 0.14
C 1.56 -1.14 0.47
H 0.60 1.36 -1.11
C -1.48 -0.20 0.26
C 0.84 -0.22 1.32
H -2.42 0.14 0.69
N 1.38 0.41 2.35
N 1.01 -1.53 -0.62
H 1.33 -2.60 -2.10
H 2.55 -1.46 0.77
C -0.45 1.65 -1.25
H -0.69 2.38 -0.48

Structure: CC(=O)Cn1nnnc1/C=N/O